A distorted molecule, computed positions (Å), displacements from the relaxed shape (Å), forces (eV/Å, ±0.009) and work on the way back, half of force times distance (eV). Atoms in the order of the SMILES, hydrogens last

**FBCCCl**

F1: at (0.774, -0.952, 1.795); moved by (0.090, 0.026, 0.004); force (-0.232, 0.453, 0.022); work (0.005)
B2: at (1.091, 0.148, 1.083); moved by (0.001, 0.109, 0.034); force (-2.992, -4.387, -0.323); work (0.246)
C3: at (0.292, 0.423, -0.150); moved by (0.013, -0.026, 0.071); force (0.631, 1.496, -4.078); work (0.160)
C4: at (-0.903, -0.382, -0.521); moved by (0.039, 0.018, -0.023); force (-1.753, -0.709, 2.219); work (0.066)
Cl5: at (-1.734, 0.190, -1.965); moved by (0.068, 0.045, 0.006); force (0.067, 0.061, -0.390); work (-0.002)
H6: at (1.998, 0.563, 1.390); moved by (-0.081, -0.040, -0.009); force (4.198, 2.756, 1.426); work (0.232)
H7: at (0.978, 0.398, -1.168); moved by (0.019, -0.032, -0.089); force (-1.109, 0.305, 2.649); work (0.133)
H8: at (-0.017, 1.477, -0.076); moved by (-0.014, -0.024, 0.043); force (0.127, 0.022, -0.272); work (0.007)
H9: at (-0.704, -1.440, -0.599); moved by (-0.021, 0.001, 0.065); force (0.283, -0.179, -0.494); work (0.019)
H10: at (-1.683, -0.350, 0.294); moved by (-0.020, -0.002, -0.018); force (0.780, 0.184, -0.758); work (0.001)

Sum of the work: 0.866 eV. Energy above the relaxed shape: 0.854 eV